## Computed conformers (gas phase, atoms numbered as in the SMILES, hydrogens last, ±0.4 kJ/mol)

### CC#C[C@H]1C[C@@H]1C1CC1

conformer: shape | energy above the lowest (kJ/mol)
1: C5-C6-C7-C8 58° | 0.0
2: C5-C6-C7-C8 -56° | 1.0
3: C5-C6-C7-C8 -180° | 2.1

### CC(=O)OCC#CCBr

1: C1-C2-O4-C5 -177°; C2-O4-C5-C6 80° | 0.0
2: C1-C2-O4-C5 179°; C2-O4-C5-C6 -180° | 0.8
3: C1-C2-O4-C5 179°; C2-O4-C5-C6 -79° | 1.1
4: C1-C2-O4-C5 -179°; C2-O4-C5-C6 -178° | 1.1
5: C1-C2-O4-C5 176°; C2-O4-C5-C6 -80° | 1.2

### CC(C)(C)[C@H](F)CC=O

1: C1-C2-C5-F6 -58°; C2-C5-C7-C8 -179°; C5-C7-C8-O9 -142° | 0.0
2: C1-C2-C5-F6 179°; C2-C5-C7-C8 -95°; C5-C7-C8-O9 -5° | 1.0
3: C1-C2-C5-F6 -62°; C2-C5-C7-C8 -87°; C5-C7-C8-O9 134° | 3.1
4: C1-C2-C5-F6 -60°; C2-C5-C7-C8 67°; C5-C7-C8-O9 -138° | 3.4

### OCC[C@H]1CC[C@H]1c1cccs1

1: H13-O1-C2-C3 60°; O1-C2-C3-C4 63°; C2-C3-C4-C5 78°; C6-C7-C8-C9 5° | 0.0
2: H13-O1-C2-C3 -71°; O1-C2-C3-C4 -178°; C2-C3-C4-C5 178°; C6-C7-C8-C9 26° | 0.6
3: H13-O1-C2-C3 179°; O1-C2-C3-C4 63°; C2-C3-C4-C5 76°; C6-C7-C8-C9 2° | 0.7
4: H13-O1-C2-C3 -65°; O1-C2-C3-C4 -60°; C2-C3-C4-C5 180°; C6-C7-C8-C9 -155° | 1.2
5: H13-O1-C2-C3 -57°; O1-C2-C3-C4 -175°; C2-C3-C4-C5 69°; C6-C7-C8-C9 17° | 2.7

### OCC[C@H]1CC[C@@H]1c1cccs1

1: H13-O1-C2-C3 79°; O1-C2-C3-C4 -61°; C2-C3-C4-C5 -167°; C6-C7-C8-C9 117° | 0.0
2: H13-O1-C2-C3 -180°; O1-C2-C3-C4 179°; C2-C3-C4-C5 -175°; C6-C7-C8-C9 119° | 6.1
3: H13-O1-C2-C3 166°; O1-C2-C3-C4 -65°; C2-C3-C4-C5 -172°; C6-C7-C8-C9 -62° | 6.3
4: H13-O1-C2-C3 63°; O1-C2-C3-C4 61°; C2-C3-C4-C5 70°; C6-C7-C8-C9 129° | 6.6
5: H13-O1-C2-C3 -180°; O1-C2-C3-C4 63°; C2-C3-C4-C5 69°; C6-C7-C8-C9 -109° | 7.9

### C#C[C@H](c1ccc2ccnnc2c1)S(C)(=O)=O

1: C2-C3-C4-C5 160°; C2-C3-S14-C15 62° | 0.0
2: C2-C3-C4-C5 -42°; C2-C3-S14-C15 -56° | 3.6
3: C2-C3-C4-C5 158°; C2-C3-S14-C15 -55° | 4.4
4: C2-C3-C4-C5 -27°; C2-C3-S14-C15 64° | 6.0
5: C2-C3-C4-C5 -48°; C2-C3-S14-C15 -180° | 6.0